A relaxed molecule: calculated positions (Å); atoms in no particular order

28
C8H18O2
H -1.239 -1.395 -1.494
C 1.783 0.696 -2.876
H -2.372 0.863 1.831
H -0.018 1.383 -1.180
C 0.495 -1.859 0.506
C -0.636 -0.827 0.497
H 1.726 -0.938 -0.645
H 1.039 -0.564 2.762
H -1.261 2.207 2.084
H 0.560 -2.321 1.489
H -0.665 -0.610 3.240
H 0.251 -2.654 -0.210
H -0.794 0.769 -2.644
C -0.310 0.403 1.357
C -1.491 1.367 1.427
H -2.100 -0.014 -0.860
H 1.267 1.040 -3.776
C -0.253 0.470 -1.740
H 0.257 0.884 3.387
H -1.488 -1.332 0.974
H 2.077 1.566 -2.284
H 0.539 0.919 0.903
C 0.109 0.000 2.768
H 2.668 0.136 -3.162
H -1.759 1.775 0.453
C -1.112 -0.473 -0.923
O 1.775 -1.323 0.241
O 0.955 -0.169 -2.127

Bonds of each atom but hydrogen, with their lengths:
C2: H17 1.093, H21 1.093, H24 1.086, O28 1.412
C5: C6 1.531, H10 1.088, H12 1.097, O27 1.413
C6: C5 1.531, C14 1.536, H20 1.099, C26 1.539
C14: C6 1.536, C15 1.526, H22 1.092, C23 1.526
C15: H3 1.092, H9 1.091, C14 1.526, H25 1.089
C18: H4 1.097, H13 1.095, C26 1.515, O28 1.420
C23: H8 1.088, H11 1.093, C14 1.526, H19 1.089
C26: H1 1.092, C6 1.539, H16 1.091, C18 1.515
O27: C5 1.413, H7 0.967
O28: C2 1.412, C18 1.420

C6 [C@@H]: H20, C5, C14 clockwise seen from C26

SMILES: COCC[C@@H](CO)C(C)C

Atoms in the order of the SMILES: C2, O28, C18, C26, C6, C5, O27, C14, C23, C15